Reaction enthalpies from bond strengths (calculated, gas phase, 298.15 K, bond dissociation enthalpies in kJ/mol, ±2 kJ/mol)

COC(=O)CSCCCO + N → NCSCCCO + COC=O; broken C-C in COC(=O)CSCCCO 363, N-H in N 449; formed C-N in NCSCCCO 336, C-H in COC=O 416; ΔH 812 - 752 = 60 kJ/mol